## Computed reaction enthalpies from bond strengths (isolated molecules, 298.15 K, bond dissociation enthalpies in kcal/mol, from a machine-learned potential, ±0.6 kcal/mol)

NCc1cccc(C(=O)C[N+](=O)[O-])c1 + ammonia (N) -> NCc1cccc(N)c1 + O=CC[N+](=O)[O-]; broken C-C in NCc1cccc(C(=O)C[N+](=O)[O-])c1 100.3, N-H in ammonia (N) 107.2; formed C-N in NCc1cccc(N)c1 104.1, C-H in O=CC[N+](=O)[O-] 90.5; ΔH 207.5 - 194.6 = 12.9 kcal/mol

CC(C)(C)C=CCc1ccccc1 + bromine (BrBr) -> bromomethane (CBr) + CC(C)(Br)C=CCc1ccccc1; broken C-C in CC(C)(C)C=CCc1ccccc1 73.4, Br-Br in bromine (BrBr) 46.0; formed C-Br in bromomethane (CBr) 70.2, C-Br in CC(C)(Br)C=CCc1ccccc1 56.9; ΔH 119.4 - 127.1 = -7.7 kcal/mol